# Isomers of C16H29NO3S (calculated, gas phase, 298.15 K, from a machine-learned potential, ±0.013 eV)

isomer: enthalpy above the lowest of these (eV)
CCO[C@@]12[C@H](/C=N\O)CCCC[C@H]1[C@H](C(C)C)CS[C@@H]2O: 0.000
CCO[C@@]12[C@H](/C=N/O)CCCC[C@H]1[C@H](C(C)C)CS[C@@H]2O: 0.009
CCO[C@@]12[C@H](/C=N\O)CCCC[C@@H]1[C@H](C(C)C)CS[C@@H]2O: 0.139
CCO[C@@]12[C@H](/C=N\O)CCCC[C@@H]1[C@H](C(C)C)CS[C@H]2O: 0.155